Electron affinities of radicals, calculated (isolated molecules, 298.15 K, from a machine-learned potential, ±0.02 eV)

{"radical": "CC1CCC2OCC2[N]1", "anion": "CC1CCC2OCC2[N-]1", "electron_affinity_ev": 1.102}